Calculated conformers (isolated molecules, atoms numbered as in the SMILES, hydrogens last, ±0.1 kcal/mol)

CN(CNC(=O)c1ccccc1)c1cncnn1:

{"conformer": "1", "shape": "C1-N2-C3-N4 97°; N2-C3-N4-C5 -76°; C3-N4-C5-O6 -6°; N4-C5-C7-C8 -164°; C1-N2-C13-C14 12°", "delta_e_kcal_per_mol": 0.00}
{"conformer": "2", "shape": "C1-N2-C3-N4 -92°; N2-C3-N4-C5 81°; C3-N4-C5-O6 8°; N4-C5-C7-C8 -157°; C1-N2-C13-C14 -18°", "delta_e_kcal_per_mol": 0.18}
{"conformer": "3", "shape": "C1-N2-C3-N4 -79°; N2-C3-N4-C5 -119°; C3-N4-C5-O6 0°; N4-C5-C7-C8 156°; C1-N2-C13-C14 169°", "delta_e_kcal_per_mol": 3.57}
{"conformer": "4", "shape": "C1-N2-C3-N4 -79°; N2-C3-N4-C5 -117°; C3-N4-C5-O6 -2°; N4-C5-C7-C8 -24°; C1-N2-C13-C14 170°", "delta_e_kcal_per_mol": 3.59}

CN(CNC(=O)c1nnno1)c1nc(CNN)n(CN)n1:

{"conformer": "1", "shape": "C1-N2-C3-N4 -150°; N2-C3-N4-C5 88°; C3-N4-C5-O6 12°; N4-C5-C7-N8 11°; C1-N2-C12-N13 27°; hydrogen bond N4-H···N21 2.26 Å", "delta_e_kcal_per_mol": 0.00}
{"conformer": "2", "shape": "C1-N2-C3-N4 -141°; N2-C3-N4-C5 87°; C3-N4-C5-O6 11°; N4-C5-C7-N8 -176°; C1-N2-C12-N13 -168°", "delta_e_kcal_per_mol": 3.23}
{"conformer": "3", "shape": "C1-N2-C3-N4 144°; N2-C3-N4-C5 -90°; C3-N4-C5-O6 -11°; N4-C5-C7-N8 177°; C1-N2-C12-N13 167°; hydrogen bond N4-H···N13 2.27 Å", "delta_e_kcal_per_mol": 3.44}
{"conformer": "4", "shape": "C1-N2-C3-N4 -74°; N2-C3-N4-C5 106°; C3-N4-C5-O6 3°; N4-C5-C7-N8 -178°; C1-N2-C12-N13 25°", "delta_e_kcal_per_mol": 6.00}
{"conformer": "5", "shape": "C1-N2-C3-N4 143°; N2-C3-N4-C5 -86°; C3-N4-C5-O6 -11°; N4-C5-C7-N8 177°; C1-N2-C12-N13 167°; hydrogen bond N4-H···N13 2.30 Å", "delta_e_kcal_per_mol": 6.01}

CN(CNC(F)(F)F)c1nn[nH]n1:

{"conformer": "1", "shape": "C1-N2-C3-N4 -96°; N2-C3-N4-C5 63°; C3-N4-C5-F6 -68°; C1-N2-C9-N10 166°", "delta_e_kcal_per_mol": 0.00}
{"conformer": "2", "shape": "C1-N2-C3-N4 -74°; N2-C3-N4-C5 142°; C3-N4-C5-F6 176°; C1-N2-C9-N10 153°", "delta_e_kcal_per_mol": 0.66}
{"conformer": "3", "shape": "C1-N2-C3-N4 136°; N2-C3-N4-C5 -65°; C3-N4-C5-F6 -52°; C1-N2-C9-N10 169°", "delta_e_kcal_per_mol": 1.16}
{"conformer": "4", "shape": "C1-N2-C3-N4 -73°; N2-C3-N4-C5 149°; C3-N4-C5-F6 -65°; C1-N2-C9-N10 -31°", "delta_e_kcal_per_mol": 1.32}
{"conformer": "5", "shape": "C1-N2-C3-N4 -136°; N2-C3-N4-C5 64°; C3-N4-C5-F6 -70°; C1-N2-C9-N10 13°", "delta_e_kcal_per_mol": 1.93}